Conformers (calculated, isolated molecules, atoms numbered as in the SMILES, hydrogens last, ±0.1 kcal/mol):

CN(C)[C@@]1(CSc2ccncn2)[C@@H](F)CC[C@H]1C(N)=O

| conformer | shape | ΔE (kcal/mol) |
| --- | --- | --- |
| 1 | C1-N2-C4-C5 49°; N2-C4-C5-S6 68°; C4-C5-S6-C7 122°; C5-S6-C7-C8 176°; C16-C17-C18-N19 50° | 0.00 |
| 2 | C1-N2-C4-C5 170°; N2-C4-C5-S6 180°; C4-C5-S6-C7 -105°; C5-S6-C7-C8 -179°; C16-C17-C18-N19 156°; hydrogen bond N19-H···N2 2.06 Å | 1.70 |
| 3 | C1-N2-C4-C5 -47°; N2-C4-C5-S6 -46°; C4-C5-S6-C7 -95°; C5-S6-C7-C8 177°; C16-C17-C18-N19 153°; hydrogen bond N19-H···N2 2.11 Å | 2.35 |
| 4 | C1-N2-C4-C5 179°; N2-C4-C5-S6 -59°; C4-C5-S6-C7 133°; C5-S6-C7-C8 179°; C16-C17-C18-N19 169°; hydrogen bond N19-H···N2 2.19 Å | 2.54 |
| 5 | C1-N2-C4-C5 -67°; N2-C4-C5-S6 -170°; C4-C5-S6-C7 165°; C5-S6-C7-C8 -176°; C16-C17-C18-N19 69° | 2.84 |

CN(C)[C@@]1(CSc2ccncn2)[C@H](F)CC[C@@H]1C(N)=O

| conformer | shape | ΔE (kcal/mol) |
| --- | --- | --- |
| 1 | C1-N2-C4-C5 -179°; N2-C4-C5-S6 -46°; C4-C5-S6-C7 -174°; C5-S6-C7-C8 179°; C16-C17-C18-N19 179°; hydrogen bond N19-H···N2 2.17 Å | 0.00 |
| 2 | C1-N2-C4-C5 -173°; N2-C4-C5-S6 89°; C4-C5-S6-C7 -174°; C5-S6-C7-C8 -176°; C16-C17-C18-N19 -178°; hydrogen bond N19-H···N2 2.12 Å | 1.50 |
| 3 | C1-N2-C4-C5 -40°; N2-C4-C5-S6 -61°; C4-C5-S6-C7 -171°; C5-S6-C7-C8 -180°; C16-C17-C18-N19 160° | 1.94 |
| 4 | C1-N2-C4-C5 175°; N2-C4-C5-S6 -82°; C4-C5-S6-C7 91°; C5-S6-C7-C8 -166°; C16-C17-C18-N19 -169°; hydrogen bond N19-H···N2 2.14 Å | 2.22 |
| 5 | C1-N2-C4-C5 -64°; N2-C4-C5-S6 179°; C4-C5-S6-C7 -111°; C5-S6-C7-C8 167°; C16-C17-C18-N19 106° | 2.51 |

CN(C)[C@]1(CSc2ccncn2)[C@@H](C(N)=O)CC[C@@H]1F

| conformer | shape | ΔE (kcal/mol) |
| --- | --- | --- |
| 1 | C1-N2-C4-C5 -62°; N2-C4-C5-S6 -46°; C4-C5-S6-C7 -155°; C5-S6-C7-C8 -179°; C4-C13-C14-N15 -101° | 0.00 |
| 2 | C1-N2-C4-C5 -77°; N2-C4-C5-S6 81°; C4-C5-S6-C7 -111°; C5-S6-C7-C8 178°; C4-C13-C14-N15 -124° | 0.35 |
| 3 | C1-N2-C4-C5 158°; N2-C4-C5-S6 154°; C4-C5-S6-C7 105°; C5-S6-C7-C8 -176°; C4-C13-C14-N15 -36°; hydrogen bond N15-H···N2 2.18 Å | 0.38 |
| 4 | C1-N2-C4-C5 175°; N2-C4-C5-S6 -52°; C4-C5-S6-C7 -152°; C5-S6-C7-C8 173°; C4-C13-C14-N15 -127° | 0.67 |
| 5 | C1-N2-C4-C5 63°; N2-C4-C5-S6 168°; C4-C5-S6-C7 -174°; C5-S6-C7-C8 180°; C4-C13-C14-N15 -76° | 5.14 |